Computed bond strengths (isolated molecules, 298.15 K, from a machine-learned potential, ±2 kJ/mol):

CC(C)c1csc(-c2ccccc2)n1

bond,radicals formed,bond dissociation enthalpy (kJ/mol)
C-C,[CH3] + C[CH]c1csc(-c2ccccc2)n1,324.9
C-C,C[CH]C + [c]1csc(-c2ccccc2)n1,439.3
C-C,CC(C)c1cs[c]n1 + [c]1ccccc1,498.4
C-H,[CH2]C(C)c1csc(-c2ccccc2)n1 + [H],428.9
C-H,C[C](C)c1csc(-c2ccccc2)n1 + [H],360.6
C-H,CC(C)c1[c]sc(-c2ccccc2)n1 + [H],494.3
C-H,CC(C)c1csc(-c2[c]cccc2)n1 + [H],470.5
C-H,CC(C)c1csc(-c2c[c]ccc2)n1 + [H],471.5
C-H,CC(C)c1csc(-c2cc[c]cc2)n1 + [H],472.8

N#CCC(N)c1ccco1

bond,radicals formed,bond dissociation enthalpy (kJ/mol)
C-C,[C]#N + [CH2]C(N)c1ccco1,509.6
C-C,[CH2]C#N + N[CH]c1ccco1,265.6
C-N,N#CC[CH]c1ccco1 + [NH2],303.7
C-C,N#CC[CH]N + [c]1ccco1,437.0
C-H,N#C[CH]C(N)c1ccco1 + [H],397.0
C-H,N#CC[C](N)c1ccco1 + [H],335.9
N-H,N#CCC([NH])c1ccco1 + [H],427.3
C-H,N#CCC(N)c1[c]cco1 + [H],502.0
C-H,N#CCC(N)c1c[c]co1 + [H],502.1
C-H,N#CCC(N)c1cc[c]o1 + [H],501.6